# Conformers, computed (isolated molecules, atoms numbered as in the SMILES, hydrogens last, machine-learned potential, ±0.4 kJ/mol)

## N#C[C@H]1C(=O)OC[C@@H]1C=O

conformer	shape	ΔE (kJ/mol)
1	C7-C8-C9-O10 -119°	0.0
2	C7-C8-C9-O10 -1°	2.6
3	C7-C8-C9-O10 14°	4.1
4	C7-C8-C9-O10 156°	10.6

## N#C[C@H]1C(=O)OC[C@H]1F

conformer	shape	ΔE (kJ/mol)
1	differs in other angles	0.0
2	differs in other angles	6.3

## N#C[C@H]1C(=O)OC[C@H]1O

conformer	shape	ΔE (kJ/mol)
1	C7-C8-O9-H14 169°	0.0
2	C7-C8-O9-H14 66°	4.7
3	C7-C8-O9-H14 57°	9.3
4	C7-C8-O9-H14 -170°	11.2
5	C7-C8-O9-H14 -80°	14.5

## N#C[C@H]1C(=O)OC[C@H]1c1ccc(C(F)(F)F)cc1

conformer	shape	ΔE (kJ/mol)
1	C7-C8-C9-C10 33°; C11-C12-C13-F14 35°	0.0
2	C7-C8-C9-C10 -180°; C11-C12-C13-F14 -153°	4.4